Reaction thermochemistry, calculated (isolated molecules, 298.15 K, ±3 kJ/mol):

reaction	type	reaction enthalpy (kJ/mol)	Gibbs energy of reaction (kJ/mol)
O=[N+]([O-])c1ccccc1OC1ONC2CCCOC21 + water, O = c1ccc(OC2ONC3CCCOC32)cc1 + nitric acid, O[N+](=O)[O-]	reverse of the nitration of the aromatic ring with nitric acid	108	102
ClC1COC2C(C1)NOC2Oc1ccccc1 + hydrogen chloride, Cl = c1ccc(OC2ONC3CCCOC32)cc1 + chlorine, ClCl	reverse of the chlorination of a saturated carbon	126	123
Cc1ccc(C(Br)C(C)(Br)c2ccccc2)cc1 = CC(=Cc1ccc(C)cc1)c1ccccc1 + bromine, BrBr	reverse of the addition of bromine to the C=C bond	97	43
Cc1ccc(CC(C)c2ccccc2)cc1 = CC(=Cc1ccc(C)cc1)c1ccccc1 + hydrogen, [H][H]	reverse of the hydrogenation of the C=C bond	107	69
CCC(=O)OOC(C)=O + ethanol, CCO = CC(=O)OOC(=O)CCCO + methane, C	reverse of the exchange of groups with methane	-17	-3
C=CCC(=O)OOC(C)=O + water, O = CC(=O)OOC(=O)CCCO	reverse of the loss of water	-46	4
CC(CCl)N1CCC(C(N)=O)CC1 + hydrogen chloride, Cl = CC(C)N1CCC(C(N)=O)CC1 + chlorine, ClCl	reverse of the chlorination of a saturated carbon	118	117
CC(C)N1CCC(C(=O)O)CC1 + ammonia, N = CC(C)N1CCC(C(N)=O)CC1 + water, O	reverse of the hydrolysis of the C(=O)-N bond	-1	-3
Cc1coc(Br)n1 + formamide, NC=O = NC(=O)c1coc(Br)n1 + methane, C	reverse of the exchange of groups with methane	-37	-26
ammonia, N + O=C(O)c1coc(Br)n1 = NC(=O)c1coc(Br)n1 + water, O	reverse of the hydrolysis of the C(=O)-N bond	-22	-24
C#CCC(O)CC(=C)OC = C#CCC=CC(=C)OC + water, O	reverse of the addition of water to the C=C bond	41	-6
acetylene, C#C + C=C(C=CCC)OC = C#CCC=CC(=C)OC + methane, C	reverse of the exchange of groups with methane	-28	-27
NCC(Cl)c1cccc(C(N)=O)c1 + hydrogen chloride, Cl = NCCc1cccc(C(N)=O)c1 + chlorine, ClCl	reverse of the chlorination of a saturated carbon	126	123
ethylamine, CCN + Cc1cccc(C(N)=O)c1 = NCCc1cccc(C(N)=O)c1 + methane, C	reverse of the exchange of groups with methane	-16	-3
C=CC(OC1CC=CCC1C1CO1)C(F)(F)F = C=CC(OC=CC1CO1)C(F)(F)F + 1,3-butadiene, C=CC=C	reverse of the Diels-Alder reaction with 1,3-butadiene	172	106
C=COC(C=C)C(F)(F)F + methyloxirane, CC1CO1 = C=CC(OC=CC1CO1)C(F)(F)F + methane, C	reverse of the exchange of groups with methane	-13	-6
CC(C)(Cl)C1=CCCC1c1ccncc1 + hydrogen chloride, Cl = CC(C)C1=CCCC1c1ccncc1 + chlorine, ClCl	reverse of the chlorination of a saturated carbon	133	127
CC(C)C1=CCCC1c1ccnc([N+](=O)[O-])c1 + water, O = CC(C)C1=CCCC1c1ccncc1 + nitric acid, O[N+](=O)[O-]	reverse of the nitration of the aromatic ring with nitric acid	123	116
CNc1nsnc1Cl + hydrogen chloride, Cl = CNc1cnsn1 + chlorine, ClCl	reverse of the chlorination of the aromatic ring	123	122
CNc1nsnc1[N+](=O)[O-] + water, O = CNc1cnsn1 + nitric acid, O[N+](=O)[O-]	reverse of the nitration of the aromatic ring with nitric acid	116	112
Cc1cccc(OCCl)c1 + hydrogen bromide, Br = Cc1cccc(OCBr)c1 + hydrogen chloride, Cl	reverse of the exchange of bromine for chlorine	-7	-7
ClCc1cccc(OCBr)c1 + hydrogen chloride, Cl = Cc1cccc(OCBr)c1 + chlorine, ClCl	reverse of the chlorination of a saturated carbon	114	110
N#Cc1cc(Cl)nc(S)n1 + hydrogen chloride, Cl = N#Cc1ccnc(S)n1 + chlorine, ClCl	reverse of the chlorination of the aromatic ring	124	122
N#Cc1cc([N+](=O)[O-])nc(S)n1 + water, O = N#Cc1ccnc(S)n1 + nitric acid, O[N+](=O)[O-]	reverse of the nitration of the aromatic ring with nitric acid	100	94